Calculated proton affinities (gas phase, 298.15 K, ±0.5 kcal/mol)

CCc1coc(C(=O)O)n1

ion formed,atom,proton affinity (kcal/mol)
CCc1coc(C(=O)O)[nH+]1,N,212.0
CCc1coc(C(O)=[OH+])n1,O,195.7
CCc1coc(C(=O)[OH2+])n1,O,175.1

CCc1coc(C(C)C)n1

ion formed,atom,proton affinity (kcal/mol)
CCc1coc(C(C)C)[nH+]1,N,224.1

CCc1coc(C)n1

ion formed,atom,proton affinity (kcal/mol)
CCc1coc(C)[nH+]1,N,221.0